## Tautomeric equilibria, calculated (isolated molecules, 298.15 K, ±0.5 kcal/mol)

tautomer A	tautomer B	ΔH (A to B) (kcal/mol)	ΔG (A to B) (kcal/mol)
CCOC(O)=NC[N+](=O)[O-]	CCOC(=O)NC[N+](=O)[O-]	-18.9	-19.5
CCOC(O)=NC=[N+]([O-])O	CCOC(=O)NC[N+](=O)[O-]	-22.5	-23.2
CCOC(=O)NC=[N+]([O-])O	CCOC(=O)NC[N+](=O)[O-]	-13.9	-13.7
NCc1cnc(CN)[nH]1	NCc1c[nH]c(CN)n1	-0.2	-0.3
CNC(=O)CC(=N)O	CNC(=O)CC(N)=O	-12.0	-12.6
CNC(=O)C=C(N)O	CNC(=O)CC(N)=O	-8.6	-9.4
CNC(O)=CC(N)=O	CNC(=O)CC(N)=O	-8.4	-9.3
CN=C(O)C=C(N)O	CNC(=O)CC(N)=O	-23.7	-25.3
N#CCOC1=CC=CC(=S)C1	N#CCOc1cccc(S)c1	-21.7	-21.7
CC(=O)NC1Cc2c[nH]nc2C1	CC(=O)NC1Cc2cn[nH]c2C1	1.3	1.3
CC(O)=NC1Cc2cn[nH]c2C1	CC(=O)NC1Cc2cn[nH]c2C1	-12.8	-13.0
CC(O)=NC1Cc2c[nH]nc2C1	CC(=O)NC1Cc2cn[nH]c2C1	-11.4	-11.6
C=C(O)NC1Cc2c[nH]nc2C1	CC(=O)NC1Cc2cn[nH]c2C1	-23.1	-24.1
OC1=CC(F)CCN1O	O=C1CC(F)CCN1O	-21.8	-22.0
OC=CCc1ccncc1	O=CCCc1ccncc1	-8.7	-8.5
OC(O)=C1C=CC(c2ccccc2)=N1	O=C(O)c1ccc(-c2ccccc2)[nH]1	-24.5	-24.8
O=C(O)C1C=CC(c2ccccc2)=N1	O=C(O)c1ccc(-c2ccccc2)[nH]1	-19.8	-19.8